# Calculated bond lengths and angles of CC(C)(C)NC(=O)[C@H]1CCCCC[C@H]1OC(F)(F)F (gas phase, atoms numbered as in the SMILES, hydrogens last)

bond: length (Å)
C1-C2: 1.526
C2-C3: 1.523
C2-C4: 1.526
C2-N5: 1.469
N5-C6: 1.354
C6=O7: 1.222
C6-C8: 1.530
C8-C9: 1.532
C9-C10: 1.527
C10-C11: 1.527
C11-C12: 1.530
C12-C13: 1.528
C13-C14: 1.521
C14-O15: 1.466
O15-C16: 1.335
C16-F17: 1.322
C16-F18: 1.341
C16-F19: 1.338
C14-C8: 1.531

angle: value (degrees)
C1-C2-C3: 109.8
C1-C2-C4: 110.6
C1-C2-N5: 110.1
C3-C2-C4: 110.0
C3-C2-N5: 106.1
C4-C2-N5: 110.1
C2-N5-C6: 125.3
N5-C6-O7: 123.6
N5-C6-C8: 114.6
O7-C6-C8: 121.9
C6-C8-C9: 112.8
C6-C8-C14: 115.1
C9-C8-C14: 111.2
C8-C9-C10: 118.1